Enthalpies of isomers (calculated, gas phase, 298.15 K)

**C12H14O (±0.6 kcal/mol)**

isomer: enthalpy above the lowest of these (kcal/mol)
C=CCCC(=O)c1ccc(C)cc1: 0.0
C=CCC(=O)Cc1ccc(C)cc1: 2.0
Cc1ccc(C(=O)CC2CC2)cc1: 6.7
CC#CC[C@@H](O)c1ccc(C)cc1: 23.4

**C7H9F3O2 (±0.2 kcal/mol)**

C=CCOC/C=C/OC(F)(F)F: 0.0
C=CCOC/C=C\OC(F)(F)F: 0.3